**Bond strengths (calculated, gas phase, 298.15 K, from a machine-learned potential, ±2 kJ/mol)**

C#CCCC(O)C(O)O:

{"bond": "C-C", "radicals_formed": "[C]#C + [CH2]CC(O)C(O)O", "bond_dissociation_enthalpy_kj_per_mol": 524.2}
{"bond": "C-C", "radicals_formed": "C#C[CH2] + [CH2]C(O)C(O)O", "bond_dissociation_enthalpy_kj_per_mol": 334.4}
{"bond": "C-C", "radicals_formed": "C#CC[CH2] + O[CH]C(O)O", "bond_dissociation_enthalpy_kj_per_mol": 371.2}
{"bond": "C-O", "radicals_formed": "C#CCC[CH]C(O)O + [OH]", "bond_dissociation_enthalpy_kj_per_mol": 415.6}
{"bond": "C-C", "radicals_formed": "C#CCC[CH]O + O[CH]O", "bond_dissociation_enthalpy_kj_per_mol": 374.5}
{"bond": "C-O", "radicals_formed": "C#CCCC(O)[CH]O + [OH]", "bond_dissociation_enthalpy_kj_per_mol": 419.5}
{"bond": "C-H", "radicals_formed": "[C]#CCCC(O)C(O)O + [H]", "bond_dissociation_enthalpy_kj_per_mol": 557.4}
{"bond": "C-H", "radicals_formed": "C#C[CH]CC(O)C(O)O + [H]", "bond_dissociation_enthalpy_kj_per_mol": 373.3}
{"bond": "C-H", "radicals_formed": "C#CC[CH]C(O)C(O)O + [H]", "bond_dissociation_enthalpy_kj_per_mol": 423.5}
{"bond": "C-H", "radicals_formed": "C#CCC[C](O)C(O)O + [H]", "bond_dissociation_enthalpy_kj_per_mol": 401.6}
{"bond": "O-H", "radicals_formed": "C#CCCC([O])C(O)O + [H]", "bond_dissociation_enthalpy_kj_per_mol": 448.7}
{"bond": "C-H", "radicals_formed": "C#CCCC(O)[C](O)O + [H]", "bond_dissociation_enthalpy_kj_per_mol": 399.9}
{"bond": "O-H", "radicals_formed": "C#CCCC(O)C([O])O + [H]", "bond_dissociation_enthalpy_kj_per_mol": 445.6}

C[Si](C)(C)C1C(=O)NC1C1CO1:

{"bond": "C-Si", "radicals_formed": "[CH3] + C[Si](C)C1C(=O)NC1C1CO1", "bond_dissociation_enthalpy_kj_per_mol": 388.4}
{"bond": "C-Si", "radicals_formed": "C[Si](C)C + O=C1[CH]C(C2CO2)N1", "bond_dissociation_enthalpy_kj_per_mol": 396.8}
{"bond": "C-C", "radicals_formed": "C[Si](C)(C)C1[CH]NC1=O + [CH]1CO1", "bond_dissociation_enthalpy_kj_per_mol": 399.5}
{"bond": "C-H", "radicals_formed": "[CH2][Si](C)(C)C1C(=O)NC1C1CO1 + [H]", "bond_dissociation_enthalpy_kj_per_mol": 423.9}
{"bond": "C-H", "radicals_formed": "C[Si](C)(C)[C]1C(=O)NC1C1CO1 + [H]", "bond_dissociation_enthalpy_kj_per_mol": 408.3}
{"bond": "N-H", "radicals_formed": "C[Si](C)(C)C1C(=O)[N]C1C1CO1 + [H]", "bond_dissociation_enthalpy_kj_per_mol": 451.5}
{"bond": "C-H", "radicals_formed": "C[Si](C)(C)C1[C](C2CO2)NC1=O + [H]", "bond_dissociation_enthalpy_kj_per_mol": 397.2}
{"bond": "C-H", "radicals_formed": "C[Si](C)(C)C1C(=O)NC1[C]1CO1 + [H]", "bond_dissociation_enthalpy_kj_per_mol": 433.7}
{"bond": "C-H", "radicals_formed": "C[Si](C)(C)C1C(=O)NC1C1[CH]O1 + [H]", "bond_dissociation_enthalpy_kj_per_mol": 434.3}

CSCNS(=O)(=O)CC#N:

{"bond": "C-S", "radicals_formed": "[CH3] + N#CCS(=O)(=O)NC[S]", "bond_dissociation_enthalpy_kj_per_mol": 319.5}
{"bond": "C-S", "radicals_formed": "C[S] + [CH2]NS(=O)(=O)CC#N", "bond_dissociation_enthalpy_kj_per_mol": 296.0}
{"bond": "C-N", "radicals_formed": "[CH2]SC + N#CCS([NH])(=O)=O", "bond_dissociation_enthalpy_kj_per_mol": 358.8}
{"bond": "N-S", "radicals_formed": "CSC[NH] + N#CC[S](=O)=O", "bond_dissociation_enthalpy_kj_per_mol": 330.7}
{"bond": "C-S", "radicals_formed": "CSCN[S](=O)=O + [CH2]C#N", "bond_dissociation_enthalpy_kj_per_mol": 269.2}
{"bond": "C-C", "radicals_formed": "[CH2]S(=O)(=O)NCSC + [C]#N", "bond_dissociation_enthalpy_kj_per_mol": 497.9}
{"bond": "C-H", "radicals_formed": "[CH2]SCNS(=O)(=O)CC#N + [H]", "bond_dissociation_enthalpy_kj_per_mol": 406.4}
{"bond": "C-H", "radicals_formed": "CS[CH]NS(=O)(=O)CC#N + [H]", "bond_dissociation_enthalpy_kj_per_mol": 388.6}
{"bond": "N-H", "radicals_formed": "CSC[N]S(=O)(=O)CC#N + [H]", "bond_dissociation_enthalpy_kj_per_mol": 435.9}
{"bond": "C-H", "radicals_formed": "CSCNS(=O)(=O)[CH]C#N + [H]", "bond_dissociation_enthalpy_kj_per_mol": 402.1}

CO[SiH2]N:

{"bond": "C-O", "radicals_formed": "[CH3] + N[SiH2][O]", "bond_dissociation_enthalpy_kj_per_mol": 390.4}
{"bond": "O-Si", "radicals_formed": "C[O] + N[SiH2]", "bond_dissociation_enthalpy_kj_per_mol": 492.2}
{"bond": "N-Si", "radicals_formed": "CO[SiH2] + [NH2]", "bond_dissociation_enthalpy_kj_per_mol": 464.4}
{"bond": "C-H", "radicals_formed": "[CH2]O[SiH2]N + [H]", "bond_dissociation_enthalpy_kj_per_mol": 403.9}
{"bond": "Si-H", "radicals_formed": "CO[SiH]N + [H]", "bond_dissociation_enthalpy_kj_per_mol": 398.7}
{"bond": "N-H", "radicals_formed": "CO[SiH2][NH] + [H]", "bond_dissociation_enthalpy_kj_per_mol": 469.1}

COC(=O)CC(=O)C=CCF:

{"bond": "C-O", "radicals_formed": "[CH3] + [O]C(=O)CC(=O)C=CCF", "bond_dissociation_enthalpy_kj_per_mol": 372.4}
{"bond": "C-O", "radicals_formed": "C[O] + O=[C]CC(=O)C=CCF", "bond_dissociation_enthalpy_kj_per_mol": 420.0}
{"bond": "C-C", "radicals_formed": "CO[C]=O + [CH2]C(=O)C=CCF", "bond_dissociation_enthalpy_kj_per_mol": 357.2}
{"bond": "C-C", "radicals_formed": "[CH2]C(=O)OC + O=[C]C=CCF", "bond_dissociation_enthalpy_kj_per_mol": 327.4}
{"bond": "C-C", "radicals_formed": "COC(=O)C[C]=O + [CH]=CCF", "bond_dissociation_enthalpy_kj_per_mol": 408.4}
{"bond": "C-C", "radicals_formed": "[CH]=CC(=O)CC(=O)OC + [CH2]F", "bond_dissociation_enthalpy_kj_per_mol": 428.0}
{"bond": "C-F", "radicals_formed": "[CH2]C=CC(=O)CC(=O)OC + [F]", "bond_dissociation_enthalpy_kj_per_mol": 394.6}
{"bond": "C-H", "radicals_formed": "[CH2]OC(=O)CC(=O)C=CCF + [H]", "bond_dissociation_enthalpy_kj_per_mol": 417.2}
{"bond": "C-H", "radicals_formed": "COC(=O)[CH]C(=O)C=CCF + [H]", "bond_dissociation_enthalpy_kj_per_mol": 387.8}
{"bond": "C-H", "radicals_formed": "COC(=O)CC(=O)[C]=CCF + [H]", "bond_dissociation_enthalpy_kj_per_mol": 464.7}
{"bond": "C-H", "radicals_formed": "COC(=O)CC(=O)C=[C]CF + [H]", "bond_dissociation_enthalpy_kj_per_mol": 462.6}
{"bond": "C-H", "radicals_formed": "COC(=O)CC(=O)C=C[CH]F + [H]", "bond_dissociation_enthalpy_kj_per_mol": 339.1}

CN(C)N1C=CC=CC1:

{"bond": "C-N", "radicals_formed": "[CH3] + C[N]N1C=CC=CC1", "bond_dissociation_enthalpy_kj_per_mol": 259.5}
{"bond": "N-N", "radicals_formed": "C[N]C + C1=CC[N]C=C1", "bond_dissociation_enthalpy_kj_per_mol": 158.1}
{"bond": "C-H", "radicals_formed": "[CH2]N(C)N1C=CC=CC1 + [H]", "bond_dissociation_enthalpy_kj_per_mol": 390.0}
{"bond": "C-H", "radicals_formed": "CN(C)N1[C]=CC=CC1 + [H]", "bond_dissociation_enthalpy_kj_per_mol": 446.7}
{"bond": "C-H", "radicals_formed": "CN(C)N1C=[C]C=CC1 + [H]", "bond_dissociation_enthalpy_kj_per_mol": 482.9}
{"bond": "C-H", "radicals_formed": "CN(C)N1C=C[C]=CC1 + [H]", "bond_dissociation_enthalpy_kj_per_mol": 464.8}
{"bond": "C-H", "radicals_formed": "CN(C)N1C=CC=[C]C1 + [H]", "bond_dissociation_enthalpy_kj_per_mol": 467.6}
{"bond": "C-H", "radicals_formed": "CN(C)N1[CH]C=CC=C1 + [H]", "bond_dissociation_enthalpy_kj_per_mol": 286.1}

ClC1=CCCC1:

{"bond": "C-Cl", "radicals_formed": "[Cl] + [C]1=CCCC1", "bond_dissociation_enthalpy_kj_per_mol": 416.4}
{"bond": "C-H", "radicals_formed": "ClC1=[C]CCC1 + [H]", "bond_dissociation_enthalpy_kj_per_mol": 484.4}
{"bond": "C-H", "radicals_formed": "ClC1=C[CH]CC1 + [H]", "bond_dissociation_enthalpy_kj_per_mol": 351.1}
{"bond": "C-H", "radicals_formed": "ClC1=CC[CH]C1 + [H]", "bond_dissociation_enthalpy_kj_per_mol": 405.6}
{"bond": "C-H", "radicals_formed": "ClC1=CCC[CH]1 + [H]", "bond_dissociation_enthalpy_kj_per_mol": 357.9}

O=CC(CC(Cl)(C=NO)n1ccnn1)c1ccnnn1:

{"bond": "C-C", "radicals_formed": "[CH]=O + ON=CC(Cl)(C[CH]c1ccnnn1)n1ccnn1", "bond_dissociation_enthalpy_kj_per_mol": 309.4}
{"bond": "C-C", "radicals_formed": "O=C[CH]c1ccnnn1 + [CH2]C(Cl)(C=NO)n1ccnn1", "bond_dissociation_enthalpy_kj_per_mol": 327.4}
{"bond": "C-C", "radicals_formed": "[CH2]C(C=O)c1ccnnn1 + ON=C[C](Cl)n1ccnn1", "bond_dissociation_enthalpy_kj_per_mol": 336.3}
{"bond": "C-Cl", "radicals_formed": "O=CC(C[C](C=NO)n1ccnn1)c1ccnnn1 + [Cl]", "bond_dissociation_enthalpy_kj_per_mol": 258.8}
{"bond": "C-C", "radicals_formed": "O=CC(C[C](Cl)n1ccnn1)c1ccnnn1 + [CH]=NO", "bond_dissociation_enthalpy_kj_per_mol": 368.2}
{"bond": "N-O", "radicals_formed": "[N]=CC(Cl)(CC(C=O)c1ccnnn1)n1ccnn1 + [OH]", "bond_dissociation_enthalpy_kj_per_mol": 271.2}
{"bond": "C-N", "radicals_formed": "O=CC(C[C](Cl)C=NO)c1ccnnn1 + C1=CN=N[N]1", "bond_dissociation_enthalpy_kj_per_mol": 324.4}
{"bond": "C-C", "radicals_formed": "O=C[CH]CC(Cl)(C=NO)n1ccnn1 + [c]1ccnnn1", "bond_dissociation_enthalpy_kj_per_mol": 379.3}
{"bond": "C-H", "radicals_formed": "O=[C]C(CC(Cl)(C=NO)n1ccnn1)c1ccnnn1 + [H]", "bond_dissociation_enthalpy_kj_per_mol": 381.0}
{"bond": "C-H", "radicals_formed": "O=C[C](CC(Cl)(C=NO)n1ccnn1)c1ccnnn1 + [H]", "bond_dissociation_enthalpy_kj_per_mol": 351.9}
{"bond": "C-H", "radicals_formed": "O=CC([CH]C(Cl)(C=NO)n1ccnn1)c1ccnnn1 + [H]", "bond_dissociation_enthalpy_kj_per_mol": 425.4}
{"bond": "C-H", "radicals_formed": "O=CC(CC(Cl)([C]=NO)n1ccnn1)c1ccnnn1 + [H]", "bond_dissociation_enthalpy_kj_per_mol": 450.1}
{"bond": "O-H", "radicals_formed": "[O]N=CC(Cl)(CC(C=O)c1ccnnn1)n1ccnn1 + [H]", "bond_dissociation_enthalpy_kj_per_mol": 361.2}
{"bond": "C-H", "radicals_formed": "O=CC(CC(Cl)(C=NO)n1[c]cnn1)c1ccnnn1 + [H]", "bond_dissociation_enthalpy_kj_per_mol": 507.7}
{"bond": "C-H", "radicals_formed": "O=CC(CC(Cl)(C=NO)n1c[c]nn1)c1ccnnn1 + [H]", "bond_dissociation_enthalpy_kj_per_mol": 502.6}
{"bond": "C-H", "radicals_formed": "O=CC(CC(Cl)(C=NO)n1ccnn1)c1[c]cnnn1 + [H]", "bond_dissociation_enthalpy_kj_per_mol": 473.3}
{"bond": "C-H", "radicals_formed": "O=CC(CC(Cl)(C=NO)n1ccnn1)c1c[c]nnn1 + [H]", "bond_dissociation_enthalpy_kj_per_mol": 452.1}